## Calculated reaction thermochemistry (gas phase, 298.15 K, from a machine-learned potential, ±3 kJ/mol)

| reaction | type | heat of reaction (kJ/mol) |
| --- | --- | --- |
| COc1cc(Cl)c(C(=O)O)nn1 + Cl (hydrogen chloride) = COc1ccc(C(=O)O)nn1 + ClCl (chlorine) | reverse of the chlorination of the aromatic ring | 96.4 |
| COc1cccnn1 + O=C=O (carbon dioxide) = COc1ccc(C(=O)O)nn1 | reverse of the loss of carbon dioxide | 13.0 |
| COc1nnc(C(=O)O)cc1Cl + Cl (hydrogen chloride) = COc1ccc(C(=O)O)nn1 + ClCl (chlorine) | reverse of the chlorination of the aromatic ring | 109.7 |
| COc1cc([N+](=O)[O-])c(C(=O)O)nn1 + O (water) = COc1ccc(C(=O)O)nn1 + O[N+](=O)[O-] (nitric acid) | reverse of the nitration of the aromatic ring with nitric acid | 72.5 |